# Deprotonation enthalpies (computed, isolated molecules, 298.15 K, machine-learned potential, ±0.6 kcal/mol)

## C=CCCC(C)OC(=O)CCc1ccccc1

ion formed: atom, deprotonation enthalpy (kcal/mol)
- C=CCCC(C)OC(=O)[CH-]Cc1ccccc1: C, 364.4

## COC(=O)c1ccc2nc(OC(C)=O)[nH]c2c1

- COC(=O)c1ccc2nc(OC(C)=O)[n-]c2c1: N, 326.6
- [CH2-]C(=O)Oc1nc2ccc(C(=O)OC)cc2[nH]1: C, 342.7